# Conformers, computed (gas phase, atoms numbered as in the SMILES, hydrogens last, ±0.4 kJ/mol)

## COC(=O)CC(=O)OC(=O)C[SiH3]

conformer	shape	ΔE (kJ/mol)
1	C1-O2-C3-O4 0°; O2-C3-C5-C6 -178°; C3-C5-C6-O7 -133°; C5-C6-O8-C9 22°; C6-O8-C9-O10 24°	0.0
2	C1-O2-C3-O4 1°; O2-C3-C5-C6 -175°; C3-C5-C6-O7 -100°; C5-C6-O8-C9 -163°; C6-O8-C9-O10 -140°	3.1
3	C1-O2-C3-O4 1°; O2-C3-C5-C6 -175°; C3-C5-C6-O7 132°; C5-C6-O8-C9 -23°; C6-O8-C9-O10 -26°	3.7
4	C1-O2-C3-O4 0°; O2-C3-C5-C6 -174°; C3-C5-C6-O7 -104°; C5-C6-O8-C9 -161°; C6-O8-C9-O10 -139°	4.4

## COC(=O)[C@H]1CC[C@](/N=N/[C@@H]2C[C@@](Br)(NN)[C@@H]2CN)(S(N)(=O)=O)C1

conformer	shape	ΔE (kJ/mol)
1	C1-O2-C3-O4 1°; O2-C3-C5-C6 108°; C7-C8-N9-N10 25°; N9-N10-C11-C12 -25°; C12-C13-N15-N16 168°; hydrogen bond N19-H···O4 2.19 Å	0.0
2	C1-O2-C3-O4 1°; O2-C3-C5-C6 97°; C7-C8-N9-N10 15°; N9-N10-C11-C12 0°; C12-C13-N15-N16 -71°	4.4
3	C1-O2-C3-O4 1°; O2-C3-C5-C6 89°; C7-C8-N9-N10 -80°; N9-N10-C11-C12 -104°; C12-C13-N15-N16 173°; hydrogen bond N19-H···O22 2.28 Å; hydrogen bond N21-H···N19 2.05 Å	4.8
4	C1-O2-C3-O4 0°; O2-C3-C5-C6 95°; C7-C8-N9-N10 42°; N9-N10-C11-C12 -23°; C12-C13-N15-N16 177°	18.6
5	C1-O2-C3-O4 -1°; O2-C3-C5-C6 138°; C7-C8-N9-N10 27°; N9-N10-C11-C12 -23°; C12-C13-N15-N16 176°	20.0